## Isomers, computed (isolated molecules, 298.15 K)

### C5H8ClNO (±0.18 kcal/mol)

isomer	enthalpy above the lowest of these (kcal/mol)
C=C/C(CCCl)=N/O	0.0
C=C/C(CCCl)=N\O	0.8

### C5H12FNO (±0.4 kcal/mol)

isomer	enthalpy above the lowest of these (kcal/mol)
CN(C)C[C@@H](F)CO	0.0
CN(C)C[C@@H](O)CF	0.0
COC[C@@H](CN)CF	2.3
COC[C@@H](F)N(C)C	7.1

### C8H16BNO3 (±0.2 kcal/mol)

isomer	enthalpy above the lowest of these (kcal/mol)
OB(O)[C@@H]1CN[C@@H]2COCC[C@H]2C1	0.0
OB(O)[C@@H]1CN[C@H]2COCC[C@@H]2C1	5.8
OB(O)[C@@H]1CN[C@H]2COCC[C@H]2C1	8.2
OB(O)[C@@H]1CN[C@@H]2COCC[C@@H]2C1	14.1